Enthalpies of isomers (computed, gas phase, 298.15 K)

C12H15FO (±1 kJ/mol):

{"isomer": "F[C@@H]1CCC[C@H](Cc2ccccc2)O1", "relative_enthalpy_kj_per_mol": 10}
{"isomer": "F[C@@H]1CCC[C@@H](Cc2ccccc2)O1", "relative_enthalpy_kj_per_mol": 0}

C6H10FNO (±1.7 kJ/mol):

{"isomer": "O=N[C@@H](F)CC1CCC1", "relative_enthalpy_kj_per_mol": 330}
{"isomer": "C=CC[C@@H](CCF)N=O", "relative_enthalpy_kj_per_mol": 318}
{"isomer": "C=C[C@@H]1CN(F)CCO1", "relative_enthalpy_kj_per_mol": 315}
{"isomer": "C=C(C)[C@@H](CCF)N=O", "relative_enthalpy_kj_per_mol": 308}
{"isomer": "O=CC1CCN(F)CC1", "relative_enthalpy_kj_per_mol": 232}
{"isomer": "C=CCC(=N)OCCF", "relative_enthalpy_kj_per_mol": 131}
{"isomer": "C=C(C)COC(=N)CF", "relative_enthalpy_kj_per_mol": 125}
{"isomer": "O=CN(CF)CC1CC1", "relative_enthalpy_kj_per_mol": 110}
{"isomer": "C=CCN(C=O)CCF", "relative_enthalpy_kj_per_mol": 99}
{"isomer": "C=CCCN(C=O)CF", "relative_enthalpy_kj_per_mol": 86}
{"isomer": "O=C[C@@H]1CCC[C@@H](F)N1", "relative_enthalpy_kj_per_mol": 36}
{"isomer": "O=CN1CCC(F)CC1", "relative_enthalpy_kj_per_mol": 0}

C6H8O4 (±1.9 kJ/mol):

{"isomer": "O=C(CO)CC(=O)[C@@H]1CO1", "relative_enthalpy_kj_per_mol": 186}
{"isomer": "COC(=O)CC(=O)[C@@H]1CO1", "relative_enthalpy_kj_per_mol": 152}
{"isomer": "O=CC(=O)CCC(=O)CO", "relative_enthalpy_kj_per_mol": 98}
{"isomer": "CC(=O)C(=O)CC(=O)CO", "relative_enthalpy_kj_per_mol": 75}
{"isomer": "O=CCCC(=O)CC(=O)O", "relative_enthalpy_kj_per_mol": 0}

C11H20O3S (±1 kJ/mol):

{"isomer": "CC(C)(C)[C@@H]1CCC(=O)[C@H](S(C)(=O)=O)C1", "relative_enthalpy_kj_per_mol": 7}
{"isomer": "CC(C)(C)[C@@H]1CCC(=O)[C@@H](S(C)(=O)=O)C1", "relative_enthalpy_kj_per_mol": 0}

C8H12O3 (±0.9 kJ/mol):

{"isomer": "CC(=O)[C@@H]1CCC[C@@H](C=O)O1", "relative_enthalpy_kj_per_mol": 5}
{"isomer": "CC(=O)[C@@H]1CCC[C@H](C=O)O1", "relative_enthalpy_kj_per_mol": 0}

C7H6N2O2 (±2 kJ/mol):

{"isomer": "COc1ccc2nonc2c1", "relative_enthalpy_kj_per_mol": 208}
{"isomer": "CC(=O)c1cnncc1C=O", "relative_enthalpy_kj_per_mol": 95}
{"isomer": "CC(=O)c1cncnc1C=O", "relative_enthalpy_kj_per_mol": 0}

C4H8OS2 (±1.4 kJ/mol):

{"isomer": "CO[C@@]1(S)CCS1", "relative_enthalpy_kj_per_mol": 58}
{"isomer": "CS[C@@H](O)/C=C/S", "relative_enthalpy_kj_per_mol": 34}
{"isomer": "CO[C@@H]1CSCS1", "relative_enthalpy_kj_per_mol": 15}
{"isomer": "CCOC(=S)CS", "relative_enthalpy_kj_per_mol": 0}

C15H17FN2O (±3 kJ/mol):

{"isomer": "NCc1c(F)cccc1C#C[C@@]12CC[C@@H]1CNCO2", "relative_enthalpy_kj_per_mol": 360}
{"isomer": "CC[C@@H](C)c1cnccc1[C@H](F)C(=O)c1ccc[nH]1", "relative_enthalpy_kj_per_mol": 116}
{"isomer": "Fc1ccc2c(O[C@@H]3CCCCCN3)ccnc2c1", "relative_enthalpy_kj_per_mol": 108}
{"isomer": "F[C@@H]1CCCC[C@H]1OCc1nccc2ncccc12", "relative_enthalpy_kj_per_mol": 105}
{"isomer": "Cc1nc(C(N)=O)cc2c(C(C)(C)C)c(F)ccc12", "relative_enthalpy_kj_per_mol": 0}